# Bond lengths and angles (calculated, gas phase, atoms numbered as in the SMILES, hydrogens last)

## CC[C@H]1C[C@H]1C1CC1

bond,length (Å)
C1-C2,1.524
C2-C3,1.506
C3-C4,1.503
C4-C5,1.507
C5-C6,1.494
C6-C7,1.503
C7-C8,1.502
C5-C3,1.508
C8-C6,1.505

angle,value (degrees)
C1-C2-C3,112.0
C2-C3-C4,120.5
C2-C3-C5,121.0
C4-C3-C5,60.0
C3-C4-C5,60.1
C4-C5-C6,122.5
C4-C5-C3,59.8
C6-C5-C3,122.6
C5-C6-C7,123.0
C5-C6-C8,119.4
C7-C6-C8,59.9
C6-C7-C8,60.1
C7-C8-C6,60.0

## CC[C@H]1C[C@@H]1C1CC1

bond,length (Å)
C1-C2,1.523
C2-C3,1.506
C3-C4,1.503
C4-C5,1.507
C5-C6,1.491
C6-C7,1.501
C7-C8,1.505
C5-C3,1.501
C8-C6,1.503

angle,value (degrees)
C1-C2-C3,112.1
C2-C3-C4,120.0
C2-C3-C5,118.6
C4-C3-C5,60.2
C3-C4-C5,59.8
C4-C5-C6,120.6
C4-C5-C3,59.9
C6-C5-C3,122.9
C5-C6-C7,121.9
C5-C6-C8,120.4
C7-C6-C8,60.1
C6-C7-C8,60.0
C7-C8-C6,59.9